## Calculated bond lengths and angles (gas phase, atoms numbered as in the SMILES, hydrogens last)

### CS(=O)(=O)c1ccc(NO)nc1

bond: length (Å)
C1-S2: 1.767
S2=O3: 1.433
S2=O4: 1.433
S2-C5: 1.755
C5:C6: 1.394
C6:C7: 1.380
C7:C8: 1.399
C8-N9: 1.392
N9-O10: 1.412
C8:N11: 1.333
N11:C12: 1.331
C12:C5: 1.389
C1-H13: 1.088
C1-H14: 1.086
C1-H15: 1.086
C6-H16: 1.081
C7-H17: 1.077
N9-H18: 1.012
O10-H19: 0.960
C12-H20: 1.082

angle: value (degrees)
C1-S2-O3: 107.5
C1-S2-O4: 107.6
C1-S2-C5: 103.7
O3-S2-O4: 121.0
O3-S2-C5: 107.8
O4-S2-C5: 108.0
S2-C5-C6: 120.6
S2-C5-C12: 120.2
C6-C5-C12: 119.2
C5-C6-C7: 118.7
C6-C7-C8: 117.6
C7-C8-N9: 122.0
C7-C8-N11: 124.2
N9-C8-N11: 113.7

### N#C[C@@H]1C[C@@H]2NCSCC[C@@]12OC(F)(F)F

bond: length (Å)
N1#C2: 1.156
C2-C3: 1.451
C3-C4: 1.550
C4-C5: 1.532
C5-N6: 1.440
N6-C7: 1.450
C7-S8: 1.828
S8-C9: 1.812
C9-C10: 1.529
C10-C11: 1.517
C11-O12: 1.436
O12-C13: 1.345
C13-F14: 1.320
C13-F15: 1.331
C13-F16: 1.341
C11-C3: 1.571
C11-C5: 1.550
C3-H17: 1.089
C4-H18: 1.086
C4-H19: 1.087
C5-H20: 1.096
N6-H21: 1.012
C7-H22: 1.087
C7-H23: 1.089
C9-H24: 1.089
C9-H25: 1.087
C10-H26: 1.091
C10-H27: 1.091

angle: value (degrees)
N1-C2-C3: 177.1
C2-C3-C4: 116.8
C2-C3-C11: 121.2
C4-C3-C11: 88.3
C3-C4-C5: 87.3
C4-C5-N6: 119.3
C4-C5-C11: 89.7
N6-C5-C11: 118.6
C5-N6-C7: 114.0
N6-C7-S8: 117.2
C7-S8-C9: 98.8
S8-C9-C10: 116.3
C9-C10-C11: 115.2
C10-C11-O12: 115.4